Enthalpies of isomers of C11H11NO (calculated, gas phase, 298.15 K, ±1 kJ/mol)

| isomer | enthalpy above the lowest of these (kJ/mol) |
| --- | --- |
| C=C[C@H]1NC(=O)[C@@H]1c1ccccc1 | 0 |
| C=C[C@H]1NC(=O)[C@H]1c1ccccc1 | 1 |